**Computed tautomers (isolated molecules, 298.15 K, ±1.4 kJ/mol)**

| tautomer A | tautomer B | ΔH (A to B) (kJ/mol) | ΔG (A to B) (kJ/mol) |
| --- | --- | --- | --- |
| CC(=O)C(C)CCC=O | C=C(O)C(C)CCC=O | 47 | 50 |
| CC(=O)C(C)CCC=O | CC(=O)C(C)CC=CO | 24 | 30 |
| CC(=O)C(C)CCC=O | CC(O)=C(C)CC=CO | 73 | 76 |
| CC(=O)C(C)CCC=O | C=C(O)C(C)CC=CO | 85 | 88 |
| Sc1ccc[nH]1 | SC1=NC=CC1 | 52 | 52 |
| Sc1ccc[nH]1 | S=C1CC=CN1 | 20 | 21 |
| N#CC(O)CC=O | N#CC(O)C=CO | 37 | 37 |
| N=C(O)CN | N=CC(N)O | 40 | 40 |
| N=C(O)CN | NC=C(N)O | 36 | 36 |
| N=C(O)CN | NCC(N)=O | -51 | -52 |
| c1n[nH]c2c1NCC2 | c1[nH]nc2c1NCC2 | -10 | -10 |